# Proton affinities of N#Cc1ccc(CN(C=O)CB(O)O)cc1, calculated (gas phase, 298.15 K, ±0.03 eV)

ion formed: atom, proton affinity (eV)
- N#Cc1ccc(CN(C=[OH+])CB(O)O)cc1: O, 9.104
- [NH+]#Cc1ccc(CN(C=O)CB(O)O)cc1: N, 8.399